**Reaction thermochemistry (calculated, gas phase, 298.15 K, from a machine-learned potential, ±0.8 kcal/mol)**

reaction: ΔH (kcal/mol)
CCCC=CCCc1ccccc1 + C = CC=CCCc1ccccc1 + CCC: 3.5
CCCC=CCCc1ccccc1 + Cl = CCCCC(Cl)CCc1ccccc1: -15.4
CCCC=CCCc1ccccc1 + ClCl = CCCC=CCCc1cccc(Cl)c1 + Cl: -29.4
CCCC=CCCc1ccccc1 + [H][H] = CCCCCCCc1ccccc1: -27.0
CCCC=CCCc1ccccc1 + O = CCCC(O)CCCc1ccccc1: -8.9
CCCC=CCCc1ccccc1 + Br = CCCC(Br)CCCc1ccccc1: -17.1
CCCC=CCCc1ccccc1 + ClCl = CCCC=CCCc1ccccc1Cl + Cl: -30.2
CCCC=CCCc1ccccc1 + C = CCC=CCCC + Cc1ccccc1: 4.0